## Torsional profiles, calculated (gas phase, the rest relaxed at each angle, atoms numbered as in the SMILES, hydrogens last, ±0.1 kcal/mol)

### CC(=S)[N+](=O)[O-]

C1-C2-N4-O5 angle (degrees): torsional energy (kcal/mol)
- 0: 0.2
- 30: 0.0
- 60: 0.0
- 90: 0.0
- 120: 0.0
- 150: 0.0
- 180: 0.2
- 210: 0.0
- 240: 0.0
- 270: 0.0
- 300: 0.0
- 330: 0.0

### Cc1ccc(CCCl)cc1

C5-C6-C7-Cl8 angle (degrees): torsional energy (kcal/mol)
- 0: 6.4
- 30: 3.8
- 60: 0.7
- 90: 1.9
- 120: 4.1
- 150: 1.9
- 180: 0.0
- 210: 1.9
- 240: 4.1
- 270: 1.9
- 300: 0.7
- 330: 3.8

### C[C@@H](C#N)C=O

C1-C2-C5-O6 angle (degrees): torsional energy (kcal/mol)
- 0: 0.1
- 30: 0.2
- 60: 0.7
- 90: 0.5
- 120: 0.8
- 150: 1.9
- 180: 2.7
- 210: 1.9
- 240: 1.4
- 270: 2.0
- 300: 2.7
- 330: 1.6

### O=C/C=C/CBr

C3-C4-C5-Br6 angle (degrees): torsional energy (kcal/mol)
- 0: 1.0
- 30: 1.8
- 60: 2.5
- 90: 0.9
- 120: 0.0
- 150: 1.3
- 180: 2.7
- 210: 1.3
- 240: 0.0
- 270: 0.9
- 300: 2.5
- 330: 1.8